**Computed effects of one substituent (isolated molecules, 298.15 K, from a machine-learned potential, ±2 kJ/mol)**

Bond dissociation enthalpy

{"substituent": "4-cyanophenyl", "molecule": "C=C(C)CC(=O)CC(O)c1ccc(C#N)cc1", "product": "[CH2]C(=O)CC(=C)C + N#Cc1ccc([CH]O)cc1", "bond_dissociation_enthalpy_kj_per_mol": 295}
{"substituent": "phenyl", "molecule": "C=C(C)CC(=O)CC(O)c1ccccc1", "product": "[CH2]C(=O)CC(=C)C + O[CH]c1ccccc1", "bond_dissociation_enthalpy_kj_per_mol": 303}
{"substituent": "cyclopropyl", "molecule": "C=C(C)CC(=O)CC(O)C1CC1", "product": "[CH2]C(=O)CC(=C)C + O[CH]C1CC1", "bond_dissociation_enthalpy_kj_per_mol": 342}
{"substituent": "hydroxymethyl", "molecule": "C=C(C)CC(=O)CC(O)CO", "product": "[CH2]C(=O)CC(=C)C + O[CH]CO", "bond_dissociation_enthalpy_kj_per_mol": 343}
{"substituent": "H", "molecule": "C=C(C)CC(=O)CCO", "product": "[CH2]C(=O)CC(=C)C + [CH2]O", "bond_dissociation_enthalpy_kj_per_mol": 348}
{"substituent": "methoxy", "molecule": "C=C(C)CC(=O)CC(O)OC", "product": "[CH2]C(=O)CC(=C)C + CO[CH]O", "bond_dissociation_enthalpy_kj_per_mol": 355}

Deprotonation enthalpy

{"substituent": "nitro", "molecule": "O=C1CCCC1[N+](=O)[O-]", "product": "O=C1[CH-]CCC1[N+](=O)[O-]", "deprotonation_enthalpy_kj_per_mol": 1460}
{"substituent": "methylsulfonyl", "molecule": "CS(=O)(=O)C1CCCC1=O", "product": "CS(=O)(=O)C1CC[CH-]C1=O", "deprotonation_enthalpy_kj_per_mol": 1464}
{"substituent": "carbamoyl", "molecule": "NC(=O)C1CCCC1=O", "product": "NC(=O)C1CC[CH-]C1=O", "deprotonation_enthalpy_kj_per_mol": 1473}
{"substituent": "cyano", "molecule": "N#CC1CCCC1=O", "product": "N#CC1CC[CH-]C1=O", "deprotonation_enthalpy_kj_per_mol": 1473}
{"substituent": "4-nitrophenyl", "molecule": "O=C1CCCC1c1ccc([N+](=O)[O-])cc1", "product": "O=C1[CH-]CCC1c1ccc([N+](=O)[O-])cc1", "deprotonation_enthalpy_kj_per_mol": 1475}
{"substituent": "2-hydroxyethyl", "molecule": "O=C1CCCC1CCO", "product": "O=C1[CH-]CCC1CCO", "deprotonation_enthalpy_kj_per_mol": 1477}
{"substituent": "cyanomethyl", "molecule": "N#CCC1CCCC1=O", "product": "N#CCC1CC[CH-]C1=O", "deprotonation_enthalpy_kj_per_mol": 1481}
{"substituent": "acetamido", "molecule": "CC(=O)NC1CCCC1=O", "product": "CC(=O)NC1CC[CH-]C1=O", "deprotonation_enthalpy_kj_per_mol": 1484}
{"substituent": "dihydroxyboryl", "molecule": "O=C1CCCC1B(O)O", "product": "O=C1[CH-]CCC1B(O)O", "deprotonation_enthalpy_kj_per_mol": 1485}
{"substituent": "trifluoromethoxy", "molecule": "O=C1CCCC1OC(F)(F)F", "product": "O=C1[CH-]CCC1OC(F)(F)F", "deprotonation_enthalpy_kj_per_mol": 1485}
{"substituent": "phenoxy", "molecule": "O=C1CCCC1Oc1ccccc1", "product": "O=C1[CH-]CCC1Oc1ccccc1", "deprotonation_enthalpy_kj_per_mol": 1487}
{"substituent": "trifluoromethyl", "molecule": "O=C1CCCC1C(F)(F)F", "product": "O=C1[CH-]CCC1C(F)(F)F", "deprotonation_enthalpy_kj_per_mol": 1490}
{"substituent": "mercapto", "molecule": "O=C1CCCC1S", "product": "O=C1[CH-]CCC1S", "deprotonation_enthalpy_kj_per_mol": 1492}
{"substituent": "4-pyridyl", "molecule": "O=C1CCCC1c1ccncc1", "product": "O=C1[CH-]CCC1c1ccncc1", "deprotonation_enthalpy_kj_per_mol": 1493}
{"substituent": "chloro", "molecule": "O=C1CCCC1Cl", "product": "O=C1[CH-]CCC1Cl", "deprotonation_enthalpy_kj_per_mol": 1494}
{"substituent": "acetyl", "molecule": "CC(=O)C1CCCC1=O", "product": "CC(=O)C1CC[CH-]C1=O", "deprotonation_enthalpy_kj_per_mol": 1496}
{"substituent": "acetoxy", "molecule": "CC(=O)OC1CCCC1=O", "product": "CC(=O)OC1CC[CH-]C1=O", "deprotonation_enthalpy_kj_per_mol": 1496}
{"substituent": "4-chlorophenyl", "molecule": "O=C1CCCC1c1ccc(Cl)cc1", "product": "O=C1[CH-]CCC1c1ccc(Cl)cc1", "deprotonation_enthalpy_kj_per_mol": 1497}
{"substituent": "fluoro", "molecule": "O=C1CCCC1F", "product": "O=C1[CH-]CCC1F", "deprotonation_enthalpy_kj_per_mol": 1500}
{"substituent": "4-fluorophenyl", "molecule": "O=C1CCCC1c1ccc(F)cc1", "product": "O=C1[CH-]CCC1c1ccc(F)cc1", "deprotonation_enthalpy_kj_per_mol": 1501}
{"substituent": "fluoromethyl", "molecule": "O=C1CCCC1CF", "product": "O=C1[CH-]CCC1CF", "deprotonation_enthalpy_kj_per_mol": 1507}
{"substituent": "2-thienyl", "molecule": "O=C1CCCC1c1cccs1", "product": "O=C1[CH-]CCC1c1cccs1", "deprotonation_enthalpy_kj_per_mol": 1507}
{"substituent": "methoxycarbonyl", "molecule": "COC(=O)C1CCCC1=O", "product": "COC(=O)C1CC[CH-]C1=O", "deprotonation_enthalpy_kj_per_mol": 1508}
{"substituent": "2-furyl", "molecule": "O=C1CCCC1c1ccco1", "product": "O=C1[CH-]CCC1c1ccco1", "deprotonation_enthalpy_kj_per_mol": 1509}
{"substituent": "phenyl", "molecule": "O=C1CCCC1c1ccccc1", "product": "O=C1[CH-]CCC1c1ccccc1", "deprotonation_enthalpy_kj_per_mol": 1511}
{"substituent": "propargyl", "molecule": "C#CCC1CCCC1=O", "product": "C#CCC1CC[CH-]C1=O", "deprotonation_enthalpy_kj_per_mol": 1511}
{"substituent": "dimethylphosphino", "molecule": "CP(C)C1CCCC1=O", "product": "CP(C)C1CC[CH-]C1=O", "deprotonation_enthalpy_kj_per_mol": 1511}
{"substituent": "ethynyl", "molecule": "C#CC1CCCC1=O", "product": "C#CC1CC[CH-]C1=O", "deprotonation_enthalpy_kj_per_mol": 1512}
{"substituent": "methylthio", "molecule": "CSC1CCCC1=O", "product": "CSC1CC[CH-]C1=O", "deprotonation_enthalpy_kj_per_mol": 1513}
{"substituent": "4-methoxyphenyl", "molecule": "COc1ccc(C2CCCC2=O)cc1", "product": "COc1ccc(C2CC[CH-]C2=O)cc1", "deprotonation_enthalpy_kj_per_mol": 1514}
{"substituent": "4-methylphenyl", "molecule": "Cc1ccc(C2CCCC2=O)cc1", "product": "Cc1ccc(C2CC[CH-]C2=O)cc1", "deprotonation_enthalpy_kj_per_mol": 1515}
{"substituent": "amino", "molecule": "NC1CCCC1=O", "product": "NC1CC[CH-]C1=O", "deprotonation_enthalpy_kj_per_mol": 1516}
{"substituent": "dimethylamino", "molecule": "CN(C)C1CCCC1=O", "product": "CN(C)C1CC[CH-]C1=O", "deprotonation_enthalpy_kj_per_mol": 1517}
{"substituent": "4-aminophenyl", "molecule": "Nc1ccc(C2CCCC2=O)cc1", "product": "Nc1ccc(C2CC[CH-]C2=O)cc1", "deprotonation_enthalpy_kj_per_mol": 1518}
{"substituent": "propynyl", "molecule": "CC#CC1CCCC1=O", "product": "CC#CC1CC[CH-]C1=O", "deprotonation_enthalpy_kj_per_mol": 1522}
{"substituent": "vinyl", "molecule": "C=CC1CCCC1=O", "product": "C=CC1CC[CH-]C1=O", "deprotonation_enthalpy_kj_per_mol": 1522}
{"substituent": "methoxymethyl", "molecule": "COCC1CCCC1=O", "product": "COCC1CC[CH-]C1=O", "deprotonation_enthalpy_kj_per_mol": 1523}
{"substituent": "trimethylsilyl", "molecule": "C[Si](C)(C)C1CCCC1=O", "product": "C[Si](C)(C)C1CC[CH-]C1=O", "deprotonation_enthalpy_kj_per_mol": 1523}
{"substituent": "cyclobutyl", "molecule": "O=C1CCCC1C1CCC1", "product": "O=C1[CH-]CCC1C1CCC1", "deprotonation_enthalpy_kj_per_mol": 1525}
{"substituent": "isopropyl", "molecule": "CC(C)C1CCCC1=O", "product": "CC(C)C1CC[CH-]C1=O", "deprotonation_enthalpy_kj_per_mol": 1528}

Proton affinity

{"substituent": "nitro", "molecule": "O=[N+]([O-])c1cc[nH]n1", "product": "O=[N+]([O-])c1cc[nH][nH+]1", "proton_affinity_kj_per_mol": 825}
{"substituent": "cyano", "molecule": "N#Cc1cc[nH]n1", "product": "N#Cc1cc[nH][nH+]1", "proton_affinity_kj_per_mol": 828}
{"substituent": "trifluoromethyl", "molecule": "FC(F)(F)c1cc[nH]n1", "product": "FC(F)(F)c1cc[nH][nH+]1", "proton_affinity_kj_per_mol": 846}
{"substituent": "fluoro", "molecule": "Fc1cc[nH]n1", "product": "Fc1cc[nH][nH+]1", "proton_affinity_kj_per_mol": 857}
{"substituent": "methylsulfonyl", "molecule": "CS(=O)(=O)c1cc[nH]n1", "product": "CS(=O)(=O)c1cc[nH][nH+]1", "proton_affinity_kj_per_mol": 860}
{"substituent": "formyl", "molecule": "O=Cc1cc[nH]n1", "product": "O=Cc1cc[nH][nH+]1", "proton_affinity_kj_per_mol": 864}
{"substituent": "chloro", "molecule": "Clc1cc[nH]n1", "product": "Clc1cc[nH][nH+]1", "proton_affinity_kj_per_mol": 870}
{"substituent": "bromo", "molecule": "Brc1cc[nH]n1", "product": "Brc1cc[nH][nH+]1", "proton_affinity_kj_per_mol": 875}
{"substituent": "carboxy", "molecule": "O=C(O)c1cc[nH]n1", "product": "O=C(O)c1cc[nH][nH+]1", "proton_affinity_kj_per_mol": 875}
{"substituent": "carbamoyl", "molecule": "NC(=O)c1cc[nH]n1", "product": "NC(=O)c1cc[nH][nH+]1", "proton_affinity_kj_per_mol": 881}
{"substituent": "acetyl", "molecule": "CC(=O)c1cc[nH]n1", "product": "CC(=O)c1cc[nH][nH+]1", "proton_affinity_kj_per_mol": 883}
{"substituent": "ethynyl", "molecule": "C#Cc1cc[nH]n1", "product": "C#Cc1cc[nH][nH+]1", "proton_affinity_kj_per_mol": 890}
{"substituent": "mercapto", "molecule": "Sc1cc[nH]n1", "product": "Sc1cc[nH][nH+]1", "proton_affinity_kj_per_mol": 891}
{"substituent": "hydroxy", "molecule": "Oc1cc[nH]n1", "product": "Oc1cc[nH][nH+]1", "proton_affinity_kj_per_mol": 892}
{"substituent": "H", "molecule": "c1cn[nH]c1", "product": "c1c[nH][nH+]c1", "proton_affinity_kj_per_mol": 893}
{"substituent": "methoxycarbonyl", "molecule": "COC(=O)c1cc[nH]n1", "product": "COC(=O)c1cc[nH][nH+]1", "proton_affinity_kj_per_mol": 893}
{"substituent": "vinyl", "molecule": "C=Cc1cc[nH]n1", "product": "C=Cc1cc[nH][nH+]1", "proton_affinity_kj_per_mol": 907}
{"substituent": "methylthio", "molecule": "CSc1cc[nH]n1", "product": "CSc1cc[nH][nH+]1", "proton_affinity_kj_per_mol": 908}
{"substituent": "methoxy", "molecule": "COc1cc[nH]n1", "product": "COc1cc[nH][nH+]1", "proton_affinity_kj_per_mol": 910}
{"substituent": "acetoxy", "molecule": "CC(=O)Oc1cc[nH]n1", "product": "CC(=O)Oc1cc[nH][nH+]1", "proton_affinity_kj_per_mol": 915}
{"substituent": "phenyl", "molecule": "c1ccc(-c2cc[nH]n2)cc1", "product": "c1ccc(-c2cc[nH][nH+]2)cc1", "proton_affinity_kj_per_mol": 916}
{"substituent": "ethyl", "molecule": "CCc1cc[nH]n1", "product": "CCc1cc[nH][nH+]1", "proton_affinity_kj_per_mol": 918}
{"substituent": "hydroxymethyl", "molecule": "OCc1cc[nH]n1", "product": "OCc1cc[nH][nH+]1", "proton_affinity_kj_per_mol": 920}
{"substituent": "isopropyl", "molecule": "CC(C)c1cc[nH]n1", "product": "CC(C)c1cc[nH][nH+]1", "proton_affinity_kj_per_mol": 921}
{"substituent": "amino", "molecule": "Nc1cc[nH]n1", "product": "Nc1cc[nH][nH+]1", "proton_affinity_kj_per_mol": 922}
{"substituent": "cyclopropyl", "molecule": "c1cc(C2CC2)n[nH]1", "product": "c1cc(C2CC2)[nH+][nH]1", "proton_affinity_kj_per_mol": 923}
{"substituent": "tert-butyl", "molecule": "CC(C)(C)c1cc[nH]n1", "product": "CC(C)(C)c1cc[nH][nH+]1", "proton_affinity_kj_per_mol": 927}
{"substituent": "benzyl", "molecule": "c1ccc(Cc2cc[nH]n2)cc1", "product": "c1ccc(Cc2cc[nH][nH+]2)cc1", "proton_affinity_kj_per_mol": 933}
{"substituent": "acetamido", "molecule": "CC(=O)Nc1cc[nH]n1", "product": "CC(=O)Nc1cc[nH][nH+]1", "proton_affinity_kj_per_mol": 934}
{"substituent": "aminomethyl", "molecule": "NCc1cc[nH]n1", "product": "NCc1cc[nH][nH+]1", "proton_affinity_kj_per_mol": 939}